Vibrations of C[C@@](N)(Oc1nn[nH]n1)[C@H](O)[C@@H]1CC[C@@H]2NCC[C@H]2C1, C12H22N6O2 (computed, isolated molecules, harmonic):

Harmonic vibrations (cm^-1): 14, 20, 48, 51, 83, 111, 125, 158, 169, 179, 220, 232, 245, 275, 304, 323, 333, 352, 358, 373, 411, 431, 454, 488, 516, 528, 548, 584, 603, 648, 679, 711, 725, 731, 772, 779, 803, 822, 841, 855, 868, 906, 919, 925, 946, 973, 986, 1011, 1018, 1025, 1046, 1064, 1075, 1078, 1091, 1119, 1124, 1136, 1142, 1154, 1163, 1175, 1178, 1184, 1205, 1238, 1249, 1258, 1271, 1276, 1284, 1298, 1317, 1327, 1332, 1348, 1354, 1362, 1373, 1374, 1380, 1394, 1401, 1402, 1412, 1436, 1463, 1469, 1490, 1493, 1494, 1500, 1509, 1511, 1514, 1521, 1574, 1672, 2978, 3007, 3016, 3028, 3029, 3038, 3044, 3047, 3059, 3062, 3074, 3093, 3096, 3102, 3114, 3145, 3184, 3493, 3513, 3610, 3664, 3783
Zero-point energy: 956 kJ/mol
Entropy at 298.15 K (vibrations below 60 cm^-1 counted as 60): 576.9 J/(mol K)
Rotational constants (GHz): 0.571, 0.202, 0.176